Calculated conformers (gas phase, atoms numbered as in the SMILES, hydrogens last, machine-learned potential, ±0.4 kJ/mol):

**NC(=O)c1cccc(/C=C\C(F)(F)F)c1**

conformer: shape | ΔE (kJ/mol)
- 1: H16-N1-C2-O3 8°; N1-C2-C4-C5 164°; C7-C8-C9-C10 -146°; C9-C10-C11-F12 37° | 0.0
- 2: H16-N1-C2-O3 9°; N1-C2-C4-C5 -19°; C7-C8-C9-C10 36°; C9-C10-C11-F12 -86° | 2.4
- 3: H16-N1-C2-O3 -164°; N1-C2-C4-C5 -165°; C7-C8-C9-C10 -152°; C9-C10-C11-F12 160° | 2.8
- 4: H16-N1-C2-O3 -9°; N1-C2-C4-C5 17°; C7-C8-C9-C10 35°; C9-C10-C11-F12 -85° | 3.2
- 5: H16-N1-C2-O3 159°; N1-C2-C4-C5 -23°; C7-C8-C9-C10 142°; C9-C10-C11-F12 -34° | 5.2

**C[Si](C)(C)COCOCC(=O)O**

- 1: C1-Si2-C5-O6 59°; Si2-C5-O6-C7 173°; C5-O6-C7-O8 -68°; O6-C7-O8-C9 -64°; C7-O8-C9-C10 -77° | 0.0
- 2: C1-Si2-C5-O6 -176°; Si2-C5-O6-C7 -171°; C5-O6-C7-O8 69°; O6-C7-O8-C9 64°; C7-O8-C9-C10 80° | 4.9
- 3: C1-Si2-C5-O6 61°; Si2-C5-O6-C7 -177°; C5-O6-C7-O8 178°; O6-C7-O8-C9 -74°; C7-O8-C9-C10 99°; hydrogen bond O12-H···O6 1.79 Å | 5.2
- 4: C1-Si2-C5-O6 180°; Si2-C5-O6-C7 -99°; C5-O6-C7-O8 -75°; O6-C7-O8-C9 -61°; C7-O8-C9-C10 91° | 9.3
- 5: C1-Si2-C5-O6 61°; Si2-C5-O6-C7 102°; C5-O6-C7-O8 70°; O6-C7-O8-C9 63°; C7-O8-C9-C10 -178°; hydrogen bond O12-H···O8 1.92 Å | 10.0

**O=C(O)CCOC(=O)Cc1ccco1**

- 1: O1-C2-O3-H15 5°; O1-C2-C4-C5 -68°; C2-C4-C5-O6 -48°; C4-C5-O6-C7 -74°; C5-O6-C7-O8 -7° | 0.0
- 2: O1-C2-O3-H15 0°; O1-C2-C4-C5 18°; C2-C4-C5-O6 68°; C4-C5-O6-C7 -174°; C5-O6-C7-O8 -5° | 0.3
- 3: O1-C2-O3-H15 0°; O1-C2-C4-C5 31°; C2-C4-C5-O6 64°; C4-C5-O6-C7 81°; C5-O6-C7-O8 8° | 0.8
- 4: O1-C2-O3-H15 -1°; O1-C2-C4-C5 -23°; C2-C4-C5-O6 -69°; C4-C5-O6-C7 -178°; C5-O6-C7-O8 2° | 2.7
- 5: O1-C2-O3-H15 -1°; O1-C2-C4-C5 -25°; C2-C4-C5-O6 -67°; C4-C5-O6-C7 -79°; C5-O6-C7-O8 0° | 2.8